Calculated enthalpies of isomers (gas phase, 298.15 K):

C12H27N3O2S (±3 kJ/mol):

{"isomer": "CS[C@@]1(CN)OC[C@@](O)(C(C)(C)C)C[C@]1(N)CN", "delta_h_relative_to_the_lowest_isomer_listed_kj_per_mol": 0}
{"isomer": "CC(C)[C@@H]1CC[C@@](NN)(S(C)(=O)=O)[C@H](C(C)C)N1", "delta_h_relative_to_the_lowest_isomer_listed_kj_per_mol": 101}

C16H20N2O5S (±1.4 kJ/mol):

{"isomer": "O=C(Oc1c(CCO)ccc2c1C[C@@H]([N+](=O)[O-])C2)[C@@]1(S)CCNC1", "delta_h_relative_to_the_lowest_isomer_listed_kj_per_mol": 0}
{"isomer": "O=C(Oc1c(CCO)ccc2c1C[C@@H]([N+](=O)[O-])C2)[C@]1(S)CCNC1", "delta_h_relative_to_the_lowest_isomer_listed_kj_per_mol": 11}

C6H12O4S (±0.9 kJ/mol):

{"isomer": "COC[C@@H](O)C(=O)C[S@](C)=O", "delta_h_relative_to_the_lowest_isomer_listed_kj_per_mol": 0}
{"isomer": "COC[C@@H](O)C(=O)C[S@@](C)=O", "delta_h_relative_to_the_lowest_isomer_listed_kj_per_mol": 2}

C10H9N3O2S2 (±3 kJ/mol):

{"isomer": "Nc1nc2c([nH]1)S[C@@H](OC(=O)c1cccs1)C2", "delta_h_relative_to_the_lowest_isomer_listed_kj_per_mol": 0}
{"isomer": "O=S(=O)(Nc1cnccn1)c1scc2c1CC2", "delta_h_relative_to_the_lowest_isomer_listed_kj_per_mol": 210}

C15H20 (±1 kJ/mol):

{"isomer": "c1ccc(C[C@@H]2CC[C@H](C3CC3)C2)cc1", "delta_h_relative_to_the_lowest_isomer_listed_kj_per_mol": 0}
{"isomer": "c1ccc(C[C@@H]2CC[C@@H](C3CC3)C2)cc1", "delta_h_relative_to_the_lowest_isomer_listed_kj_per_mol": 1}

C13H20N2OS2 (±1.2 kJ/mol):

{"isomer": "c1nc(CC[C@@H]2C[C@@H]3CCCSS[C@H]3CN2)co1", "delta_h_relative_to_the_lowest_isomer_listed_kj_per_mol": 0}
{"isomer": "c1nc(CC[C@@H]2C[C@H]3CCCSS[C@H]3CN2)co1", "delta_h_relative_to_the_lowest_isomer_listed_kj_per_mol": 15}
{"isomer": "c1nc(CC[C@@H]2C[C@@H]3CCCSS[C@@H]3CN2)co1", "delta_h_relative_to_the_lowest_isomer_listed_kj_per_mol": 16}
{"isomer": "c1nc(CC[C@@H]2C[C@H]3CCCSS[C@@H]3CN2)co1", "delta_h_relative_to_the_lowest_isomer_listed_kj_per_mol": 21}

C8H12N2O (±0.9 kJ/mol):

{"isomer": "NC(=O)/C=C/C=N/C1CCC1", "delta_h_relative_to_the_lowest_isomer_listed_kj_per_mol": 0}
{"isomer": "NC(=O)/C=C\\C=N\\C1CCC1", "delta_h_relative_to_the_lowest_isomer_listed_kj_per_mol": 5}
{"isomer": "NC(=O)/C=C/C=N\\C1CCC1", "delta_h_relative_to_the_lowest_isomer_listed_kj_per_mol": 13}
{"isomer": "NC(=O)/C=C\\C=N/C1CCC1", "delta_h_relative_to_the_lowest_isomer_listed_kj_per_mol": 27}

C7H16O2Si (±1.9 kJ/mol):

{"isomer": "C[Si](C)(C)[C@@H](O)/C=C/CO", "delta_h_relative_to_the_lowest_isomer_listed_kj_per_mol": 0}
{"isomer": "C[Si](C)(C)CO/C=C/CO", "delta_h_relative_to_the_lowest_isomer_listed_kj_per_mol": 27}
{"isomer": "CO/C=C/OC[Si](C)(C)C", "delta_h_relative_to_the_lowest_isomer_listed_kj_per_mol": 79}